## Computed conformers (isolated molecules, atoms numbered as in the SMILES, hydrogens last, machine-learned potential, ±0.1 kcal/mol)

### O=[N+]([O-])C[C@@H](O)CF

| conformer | shape | relative energy (kcal/mol) |
| --- | --- | --- |
| 1 | O1-N2-C4-C5 163°; N2-C4-C5-O6 71°; C4-C5-O6-H12 -65°; C4-C5-C7-F8 61°; hydrogen bond O6-H···O3 2.13 Å | 0.00 |
| 2 | O1-N2-C4-C5 44°; N2-C4-C5-O6 -69°; C4-C5-O6-H12 49°; C4-C5-C7-F8 57°; hydrogen bond O6-H···O1 2.02 Å | 0.42 |
| 3 | O1-N2-C4-C5 -53°; N2-C4-C5-O6 174°; C4-C5-O6-H12 79°; C4-C5-C7-F8 -65° | 1.36 |
| 4 | O1-N2-C4-C5 56°; N2-C4-C5-O6 -65°; C4-C5-O6-H12 47°; C4-C5-C7-F8 -61°; hydrogen bond O6-H···O1 2.03 Å | 1.90 |
| 5 | O1-N2-C4-C5 113°; N2-C4-C5-O6 -61°; C4-C5-O6-H12 176°; C4-C5-C7-F8 174° | 1.91 |

### O=[N+]([O-])C[C@@H](O)COP(=O)(O)O

| conformer | shape | relative energy (kcal/mol) |
| --- | --- | --- |
| 1 | O1-N2-C4-C5 144°; N2-C4-C5-O6 69°; C4-C5-O6-H16 -51°; C4-C5-C7-O8 -53°; C5-C7-O8-P9 -107°; hydrogen bond O6-H···O3 1.96 Å; hydrogen bond O11-H···O6 1.79 Å | 0.00 |
| 2 | O1-N2-C4-C5 103°; N2-C4-C5-O6 169°; C4-C5-O6-H16 164°; C4-C5-C7-O8 -63°; C5-C7-O8-P9 -76°; hydrogen bond O6-H···O10 2.11 Å; hydrogen bond O12-H···O6 2.17 Å | 0.54 |
| 3 | O1-N2-C4-C5 120°; N2-C4-C5-O6 -60°; C4-C5-O6-H16 -175°; C4-C5-C7-O8 158°; C5-C7-O8-P9 81°; hydrogen bond O6-H···O10 1.84 Å | 0.82 |
| 4 | O1-N2-C4-C5 -71°; N2-C4-C5-O6 172°; C4-C5-O6-H16 86°; C4-C5-C7-O8 -178°; C5-C7-O8-P9 76°; hydrogen bond O6-H···O10 2.03 Å; hydrogen bond O11-H···O6 2.21 Å | 1.31 |
| 5 | O1-N2-C4-C5 -107°; N2-C4-C5-O6 -61°; C4-C5-O6-H16 89°; C4-C5-C7-O8 -47°; C5-C7-O8-P9 -78°; hydrogen bond O6-H···O10 1.79 Å; hydrogen bond O12-H···O1 1.95 Å | 1.59 |

### O=[N+]([O-])C[C@@H](O)CP(=O)(O)O

| conformer | shape | relative energy (kcal/mol) |
| --- | --- | --- |
| 1 | O1-N2-C4-C5 93°; N2-C4-C5-O6 176°; C4-C5-O6-H15 76°; C4-C5-C7-P8 -59°; C5-C7-P8-O9 -32°; hydrogen bond O6-H···O9 1.89 Å; hydrogen bond O11-H···O1 1.81 Å | 0.00 |
| 2 | O1-N2-C4-C5 -36°; N2-C4-C5-O6 70°; C4-C5-O6-H15 -54°; C4-C5-C7-P8 -69°; C5-C7-P8-O9 59°; hydrogen bond O6-H···O1 1.97 Å; hydrogen bond O11-H···O6 1.93 Å | 0.21 |
| 3 | O1-N2-C4-C5 163°; N2-C4-C5-O6 67°; C4-C5-O6-H15 -65°; C4-C5-C7-P8 179°; C5-C7-P8-O9 -58°; hydrogen bond O6-H···O3 2.05 Å; hydrogen bond O11-H···O6 1.94 Å | 1.59 |
| 4 | O1-N2-C4-C5 -20°; N2-C4-C5-O6 68°; C4-C5-O6-H15 -63°; C4-C5-C7-P8 -179°; C5-C7-P8-O9 -172°; hydrogen bond O6-H···O1 2.04 Å; hydrogen bond O11-H···O6 1.88 Å | 1.87 |
| 5 | O1-N2-C4-C5 -127°; N2-C4-C5-O6 -72°; C4-C5-O6-H15 47°; C4-C5-C7-P8 171°; C5-C7-P8-O9 -63°; hydrogen bond O6-H···O3 2.00 Å; hydrogen bond O10-H···O6 1.94 Å | 2.39 |

### O=[N+]([O-])C[C@@H](O)CS

| conformer | shape | relative energy (kcal/mol) |
| --- | --- | --- |
| 1 | O1-N2-C4-C5 137°; N2-C4-C5-O6 72°; C4-C5-O6-H12 -52°; C4-C5-C7-S8 -58°; C5-C7-S8-H15 -58°; hydrogen bond O6-H···O3 2.03 Å | 0.00 |
| 2 | O1-N2-C4-C5 101°; N2-C4-C5-O6 -179°; C4-C5-O6-H12 79°; C4-C5-C7-S8 -65°; C5-C7-S8-H15 78° | 0.21 |
| 3 | O1-N2-C4-C5 169°; N2-C4-C5-O6 68°; C4-C5-O6-H12 -67°; C4-C5-C7-S8 175°; C5-C7-S8-H15 56°; hydrogen bond O6-H···O3 2.12 Å | 0.64 |
| 4 | O1-N2-C4-C5 113°; N2-C4-C5-O6 178°; C4-C5-O6-H12 170°; C4-C5-C7-S8 -174°; C5-C7-S8-H15 -69° | 1.01 |
| 5 | O1-N2-C4-C5 -122°; N2-C4-C5-O6 -72°; C4-C5-O6-H12 48°; C4-C5-C7-S8 171°; C5-C7-S8-H15 53°; hydrogen bond O6-H···O3 2.06 Å | 1.25 |

### O=[N+]([O-])CC(O)C[N+](=O)[O-]

| conformer | shape | relative energy (kcal/mol) |
| --- | --- | --- |
| 1 | O1-N2-C4-C5 16°; N2-C4-C5-O6 -70°; C4-C5-O6-H14 65°; C4-C5-C7-N8 -64°; C5-C7-N8-O9 106°; hydrogen bond O6-H···O1 2.11 Å | 0.00 |
| 2 | O1-N2-C4-C5 62°; N2-C4-C5-O6 59°; C4-C5-O6-H14 178°; C4-C5-C7-N8 -165°; C5-C7-N8-O9 149°; hydrogen bond O6-H···O10 2.08 Å | 0.01 |
| 3 | O1-N2-C4-C5 157°; N2-C4-C5-O6 67°; C4-C5-O6-H14 -55°; C4-C5-C7-N8 -59°; C5-C7-N8-O9 -87°; hydrogen bond O6-H···O3 2.03 Å | 0.10 |
| 4 | O1-N2-C4-C5 178°; N2-C4-C5-O6 66°; C4-C5-O6-H14 -74°; C4-C5-C7-N8 173°; C5-C7-N8-O9 135°; hydrogen bond O6-H···O3 2.19 Å | 0.32 |
| 5 | O1-N2-C4-C5 -126°; N2-C4-C5-O6 -72°; C4-C5-O6-H14 51°; C4-C5-C7-N8 173°; C5-C7-N8-O9 124°; hydrogen bond O6-H···O3 2.09 Å | 0.72 |

### O=[N+]([O-])NC[C@@H](O)CF

| conformer | shape | relative energy (kcal/mol) |
| --- | --- | --- |
| 1 | O1-N2-N4-C5 27°; N2-N4-C5-C6 69°; N4-C5-C6-O7 58°; C5-C6-O7-H14 179°; C5-C6-C8-F9 -178° | 0.00 |
| 2 | O1-N2-N4-C5 -25°; N2-N4-C5-C6 -175°; N4-C5-C6-O7 58°; C5-C6-O7-H14 177°; C5-C6-C8-F9 -179° | 0.43 |
| 3 | O1-N2-N4-C5 26°; N2-N4-C5-C6 177°; N4-C5-C6-O7 -56°; C5-C6-O7-H14 174°; C5-C6-C8-F9 -178° | 0.45 |
| 4 | O1-N2-N4-C5 157°; N2-N4-C5-C6 -171°; N4-C5-C6-O7 55°; C5-C6-O7-H14 77°; C5-C6-C8-F9 -66° | 0.85 |
| 5 | O1-N2-N4-C5 21°; N2-N4-C5-C6 77°; N4-C5-C6-O7 -45°; C5-C6-O7-H14 -45°; C5-C6-C8-F9 -48°; hydrogen bond O7-H···O1 2.21 Å | 1.42 |